**Calculated enthalpies of isomers (gas phase, 298.15 K)**

**C5H10NO2P (±0.19 kcal/mol)**

{"isomer": "CP(C)C/C(C=O)=N/O", "delta_h_relative_to_the_lowest_isomer_listed_kcal_per_mol": 4.9}
{"isomer": "CP(C)C/C(C=O)=N\\O", "delta_h_relative_to_the_lowest_isomer_listed_kcal_per_mol": 0.0}

**C13H16O (±0.2 kcal/mol)**

{"isomer": "CO/C(=C\\Cc1ccccc1)C1CC1", "delta_h_relative_to_the_lowest_isomer_listed_kcal_per_mol": 2.3}
{"isomer": "CO/C(=C/Cc1ccccc1)C1CC1", "delta_h_relative_to_the_lowest_isomer_listed_kcal_per_mol": 0.0}

**C8H8FN (±0.2 kcal/mol)**

{"isomer": "C/C(F)=C\\c1ccncc1", "delta_h_relative_to_the_lowest_isomer_listed_kcal_per_mol": 1.5}
{"isomer": "C/C(F)=C/c1ccncc1", "delta_h_relative_to_the_lowest_isomer_listed_kcal_per_mol": 0.0}

**C7H13NO2S (±0.2 kcal/mol)**

{"isomer": "CS(=O)(=O)/C=N\\CC1CCC1", "delta_h_relative_to_the_lowest_isomer_listed_kcal_per_mol": 4.3}
{"isomer": "CS(=O)(=O)/C=N/CC1CCC1", "delta_h_relative_to_the_lowest_isomer_listed_kcal_per_mol": 0.0}

**C8H12N2O3 (±0.6 kcal/mol)**

{"isomer": "CC(C)(C)COC(=O)c1cnon1", "delta_h_relative_to_the_lowest_isomer_listed_kcal_per_mol": 77.1}
{"isomer": "CN(C)N[C@H](C(=O)O)c1ccco1", "delta_h_relative_to_the_lowest_isomer_listed_kcal_per_mol": 66.3}
{"isomer": "OCC(CO)Cc1nnccc1O", "delta_h_relative_to_the_lowest_isomer_listed_kcal_per_mol": 56.1}
{"isomer": "CC#CCNC(=O)[C@H](N)OC(C)=O", "delta_h_relative_to_the_lowest_isomer_listed_kcal_per_mol": 49.8}
{"isomer": "CO/C(COC(C)=O)=N/CCC#N", "delta_h_relative_to_the_lowest_isomer_listed_kcal_per_mol": 45.7}
{"isomer": "C=C[C@H](N/C=C\\C(N)=O)C(=O)OC", "delta_h_relative_to_the_lowest_isomer_listed_kcal_per_mol": 38.8}
{"isomer": "C=C[C@H](N/C=C\\C(N)=O)OC(C)=O", "delta_h_relative_to_the_lowest_isomer_listed_kcal_per_mol": 29.2}
{"isomer": "CC(=O)N[C@H](CCC#N)OC(C)=O", "delta_h_relative_to_the_lowest_isomer_listed_kcal_per_mol": 12.9}
{"isomer": "CC(=O)N[C@H]1CCN(C=O)C(=O)C1", "delta_h_relative_to_the_lowest_isomer_listed_kcal_per_mol": 5.7}
{"isomer": "CC(=O)N[C@H]1CC[C@@H](C(N)=O)C1=O", "delta_h_relative_to_the_lowest_isomer_listed_kcal_per_mol": 2.7}
{"isomer": "CC(=O)N[C@H]1CC(=O)N(C(C)=O)C1", "delta_h_relative_to_the_lowest_isomer_listed_kcal_per_mol": 0.4}
{"isomer": "CC(=O)N1CC[C@H](C(N)=O)CC1=O", "delta_h_relative_to_the_lowest_isomer_listed_kcal_per_mol": 0.0}

**C7H10ClNO (±0.2 kcal/mol)**

{"isomer": "C#CC/N=C(/CCCl)OC", "delta_h_relative_to_the_lowest_isomer_listed_kcal_per_mol": 4.0}
{"isomer": "C#CC/N=C(\\CCCl)OC", "delta_h_relative_to_the_lowest_isomer_listed_kcal_per_mol": 0.0}

**C6H10O2 (±0.18 kcal/mol)**

{"isomer": "CC(=O)C/C=C(\\C)O", "delta_h_relative_to_the_lowest_isomer_listed_kcal_per_mol": 4.7}
{"isomer": "CC(=O)C/C=C(/C)O", "delta_h_relative_to_the_lowest_isomer_listed_kcal_per_mol": 0.0}

**C14H18ClFN4O2S (±0.3 kcal/mol)**

{"isomer": "CC(C)(C)CC(=O)CO[C@H]1C[C@H](/N=N/c2cnnc(Cl)c2F)S1", "delta_h_relative_to_the_lowest_isomer_listed_kcal_per_mol": 2.5}
{"isomer": "CC(C)(C)CC(=O)CO[C@H]1C[C@@H](/N=N/c2cnnc(Cl)c2F)S1", "delta_h_relative_to_the_lowest_isomer_listed_kcal_per_mol": 0.0}